Geometry (computed, gas phase, Å, at the energy minimum):

CC(=O)[C@@H]1C(=O)N[C@H]1c1ccccc1, C11H11NO2

25
C11H11NO2
C -1.69 -0.79 0.97
H -0.19 1.43 -0.62
H -3.74 -1.38 1.16
C 0.85 1.81 1.29
N 0.76 0.58 1.87
H -1.32 -3.81 -1.41
H -1.78 0.05 1.64
C 1.94 1.50 -1.00
O 0.98 2.93 1.72
H 0.91 0.30 2.82
C 0.75 1.18 -0.12
C -2.78 -1.60 0.70
C 0.74 -0.18 0.61
H -3.51 -3.31 -0.37
H 1.14 3.04 -2.24
C -0.45 -1.07 0.39
H 1.83 3.60 -0.72
C -1.43 -2.97 -0.74
H 0.63 -2.38 -0.92
C -2.66 -2.69 -0.16
H 2.91 3.08 -2.05
O 2.81 0.68 -1.21
H 1.67 -0.72 0.43
C 1.97 2.90 -1.54
C -0.33 -2.16 -0.47

Rotational constants (GHz): 1.329, 0.427, 0.362

CC(=O)[C@@H]1C(=O)N[C@@H]1c1cccs1, C9H9NO2S

22
C9H9NO2S
C 1.40 -0.13 0.93
O 3.15 -1.45 -0.35
C -3.17 0.41 -0.10
H -3.31 0.37 -2.30
H 0.73 -2.96 -0.11
H 3.02 1.30 -0.85
S -1.24 -0.59 -1.44
C 2.06 -1.26 0.13
H 1.57 0.88 -1.74
C -1.11 -0.58 0.27
C 1.24 1.25 0.32
N 0.92 -2.02 0.18
H -2.32 0.10 1.92
H 1.84 -0.02 1.92
H 1.82 2.57 -1.24
C 0.13 -1.06 0.95
C -2.21 -0.02 0.85
H -4.11 0.87 0.15
O 0.55 2.06 0.90
C -2.78 0.16 -1.39
C 1.96 1.53 -0.96
H -0.12 -1.40 1.96

Rotational constants (GHz): 1.191, 0.580, 0.512

CC(=O)[C@@H]1CC(=O)N1, C5H7NO2

15
C5H7NO2
H -1.29 1.65 1.40
N -0.45 1.09 1.37
H 1.82 -0.59 1.29
H 0.76 -1.14 -1.88
H -0.71 -0.82 -2.84
C 0.76 -0.59 1.07
C -0.67 0.16 -0.94
C 0.02 -0.39 -2.16
H 0.55 0.42 -2.67
H 0.44 -1.58 0.75
O -1.87 0.27 -0.85
C -0.14 0.01 2.17
O -0.47 -0.32 3.27
C 0.24 0.59 0.20
H 1.02 1.25 -0.18

Rotational constants (GHz): 4.785, 1.355, 1.211

CC(=O)[C@@H]1CNC1=O, C5H7NO2

15
C5H7NO2
C -1.07 -0.01 -0.53
H -2.99 -0.81 -0.04
O 0.85 -1.28 1.74
C 0.20 0.54 0.07
C 1.42 0.69 -0.85
H 1.90 1.66 -0.83
H 1.22 0.38 -1.87
H -1.76 -0.96 1.25
H 2.96 -0.81 -0.12
C -2.16 -0.32 0.46
C 1.04 -0.54 0.81
H -0.02 1.40 0.72
H -2.50 0.60 0.93
N 2.08 -0.33 -0.03
O -1.17 -0.23 -1.71

Rotational constants (GHz): 3.199, 1.880, 1.338

CC(=O)[C@@H]1NC(=O)[C@H]1C(F)F, C6H7F2NO2

18
C6H7F2NO2
H 1.09 -2.52 -1.90
H -1.99 -0.89 1.72
C -0.13 -0.42 0.57
N -1.40 -0.22 1.26
C -0.08 -1.62 -0.35
C 1.23 -1.83 -1.07
H 1.95 -2.25 -0.37
C -1.72 0.94 0.63
O -1.03 -2.36 -0.47
O -2.67 1.67 0.66
H 1.64 -0.88 -1.43
F 1.75 1.81 -0.49
C -0.39 0.93 -0.16
C 0.56 2.05 0.13
H -0.54 0.84 -1.23
H 0.19 3.02 -0.19
H 0.74 -0.40 1.23
F 0.82 2.12 1.46

Rotational constants (GHz): 1.360, 0.981, 0.652

CC(=O)[C@@H]1NC(=O)[C@H]1Cc1ccccc1, C12H13NO2

28
C12H13NO2
C -1.26 0.96 0.88
C 0.16 0.01 -2.49
H -2.48 0.95 -3.19
C 0.67 -2.12 2.03
H 1.50 -0.44 -0.87
C 1.28 -0.79 -1.88
H 1.20 1.69 1.74
C 1.89 -1.56 2.38
N -2.15 0.96 -2.23
O -2.61 3.08 -1.30
H -1.32 -1.74 1.31
C 2.08 -0.19 2.28
H -2.22 0.44 0.92
C -0.18 0.08 1.46
H 3.03 0.25 2.56
O 0.22 0.49 -3.61
C 1.05 0.62 1.82
H -0.00 1.87 -0.63
H 2.16 -0.73 -2.51
C -1.07 0.20 -1.63
C -0.36 -1.30 1.57
H -1.38 -0.76 -1.22
H 0.51 -3.18 2.11
C -0.95 1.32 -0.56
H 2.69 -2.20 2.74
H 0.96 -1.83 -1.79
C -2.05 2.03 -1.37
H -1.36 1.87 1.46

Rotational constants (GHz): 1.000, 0.411, 0.337